# Bond lengths and angles of O=C(CS)/N=C/CCl, computed (isolated molecules, atoms numbered as in the SMILES, hydrogens last)

bond,length (Å)
O1=C2,1.206
C2-C3,1.507
C3-S4,1.816
C2-N5,1.412
N5=C6,1.269
C6-C7,1.490
C7-Cl8,1.786

angle,value (degrees)
O1-C2-C3,123.8
O1-C2-N5,122.7
C3-C2-N5,113.4
C2-C3-S4,111.0
C2-N5-C6,117.6
N5-C6-C7,120.3
C6-C7-Cl8,108.7